# Computed geometry (isolated molecules, Å, at the energy minimum)

45
C16H22BrN3O2S
H -1.54 3.25 -0.22
H -0.91 2.14 -1.43
C 2.31 -0.28 -2.14
C 1.31 -0.48 -4.35
C 1.61 -2.46 -2.97
H -3.22 0.55 4.73
H -0.03 2.21 1.49
C -0.37 1.66 0.61
C 1.19 -1.85 -4.14
N -1.63 0.99 0.96
H 1.50 -3.52 -2.84
H -3.43 -0.65 1.93
C 0.72 0.66 0.21
C 2.88 0.56 -1.01
C 1.87 0.28 -3.34
H 2.00 -0.86 1.05
C -3.20 -0.30 4.04
H 3.63 1.24 -1.41
N 1.89 1.38 -0.30
H -4.02 -0.96 4.32
O 0.49 -3.87 -4.99
C 1.19 -0.21 1.38
C 2.17 -1.66 -1.98
H 0.16 3.35 -0.69
H -1.82 1.75 2.86
H -1.95 -2.02 3.72
H -4.05 0.92 2.42
H 1.59 0.43 2.17
C -1.84 -1.00 4.10
C -0.93 -0.19 3.15
H -1.70 0.11 0.47
S -0.02 -1.33 2.10
H 2.50 -2.11 -1.06
H 1.59 2.12 -0.92
O 0.25 -2.11 -6.22
C -0.67 2.67 -0.50
H 0.28 -0.00 -0.55
H -0.19 0.38 3.71
H 0.97 -0.05 -5.28
H 3.38 -0.10 -0.31
Br 2.03 2.14 -3.65
H -1.43 -1.07 5.10
C -1.88 0.77 2.37
C -3.27 0.19 2.61
N 0.60 -2.67 -5.20
SMILES: C[C@H]1N[C@H]2CCC[C@H]2SC[C@@H]1NCc1ccc([N+](=O)[O-])cc1Br

45
C16H22BrN3O2S
H -0.06 2.65 0.38
C 4.30 0.88 -3.41
H 0.45 -1.05 3.00
C -3.58 0.48 2.93
H -0.57 -2.38 -1.73
H 0.06 2.21 -1.32
C 2.61 1.65 -1.87
H 2.38 0.30 -4.28
C -2.24 0.39 2.59
H -4.09 1.42 3.03
O -6.27 -1.69 3.77
H 1.09 -1.21 -0.34
H 3.28 -1.07 -3.66
C 4.10 1.79 -2.18
C -0.07 0.55 0.08
C -2.33 -1.99 2.72
N 0.33 0.34 1.48
H -1.17 0.59 0.08
H 4.67 1.41 -1.33
H 4.40 2.82 -2.35
Br -1.52 -3.70 2.61
N 0.97 -0.29 -2.15
C -4.27 -0.70 3.17
O -6.21 0.47 3.57
H -1.66 1.29 2.40
C -3.67 -1.94 3.07
H 0.38 0.28 -2.74
C 0.39 1.94 -0.31
H 0.04 -1.78 1.47
C -1.59 -0.84 2.46
C 0.34 -0.62 -0.88
H 2.86 -0.40 -1.37
C 3.05 -0.03 -3.48
H 1.34 0.40 1.53
H -4.24 -2.84 3.27
C 2.34 0.17 -2.14
N -5.69 -0.64 3.53
H 4.40 1.47 -4.32
H 5.21 0.29 -3.31
C -0.87 -1.49 -1.18
S 2.18 2.22 -0.22
H -1.58 -0.93 -1.79
H -1.38 -1.79 -0.27
H 2.03 2.25 -2.58
C -0.13 -0.89 2.09
SMILES: C[C@H]1N[C@H]2CCC[C@@H]2SC[C@@H]1NCc1ccc([N+](=O)[O-])cc1Br

32
C11H18N2O
H -1.79 -1.87 1.28
C -2.08 0.70 1.77
C -0.45 0.22 -0.07
N 1.07 -0.01 -2.00
C 1.41 1.23 -2.48
C -1.88 -0.00 0.42
C 2.76 1.24 -2.72
H 3.32 2.07 -3.13
H -1.97 1.77 1.63
H -0.97 0.14 -2.15
H 4.28 -0.39 -2.44
H -3.20 -1.57 0.54
H -2.57 0.44 -0.31
H 0.57 1.47 2.18
H -1.23 -0.83 3.05
C -0.24 -0.35 -1.48
N -2.20 -1.44 0.46
C 3.26 -0.04 -2.37
H 0.66 1.99 -2.63
H -1.20 0.77 3.74
C 2.19 -0.78 -1.92
H 1.08 0.03 3.03
H 1.58 -0.10 0.58
O -0.36 -1.74 -1.54
H -0.31 1.30 -0.16
H -1.11 -1.95 -0.96
H -3.10 0.52 2.13
H 2.13 -1.80 -1.57
C 0.36 0.41 2.30
H 0.48 -1.37 1.07
C 0.57 -0.29 0.95
C -1.06 0.23 2.81
SMILES: N[C@H]1CCCC[C@H]1[C@H](O)n1cccc1

32
C11H18N2O
H 1.18 0.41 -1.77
H 3.21 1.51 -0.95
N 1.11 -0.20 2.77
H -0.38 2.37 -0.02
H 0.91 1.74 1.93
C -0.18 0.37 0.73
H -2.91 -1.10 0.82
C 2.33 0.63 0.82
C -3.45 -1.35 -1.34
C 2.29 1.60 -0.36
H 2.50 -0.39 0.47
H -0.36 -1.60 -2.48
C 1.04 0.70 1.61
H 2.01 -0.10 3.24
H 0.67 -1.29 -0.40
C -2.66 -1.22 -0.22
H 1.01 2.13 -2.02
H 0.32 -1.66 1.98
C -0.22 1.36 -0.43
H -2.88 -1.67 -3.48
H -1.09 0.49 1.34
H 3.17 0.88 1.47
H 0.40 0.04 3.45
C 1.07 1.36 -1.25
C -2.59 -1.53 -2.45
H 2.26 2.62 0.03
H -1.08 1.15 -1.07
C -1.30 -1.50 -1.98
N -1.35 -1.31 -0.62
C -0.20 -1.09 0.23
O -0.27 -2.01 1.29
H -4.53 -1.34 -1.34
SMILES: N[C@H]1CCCC[C@H]1[C@@H](O)n1cccc1

21
C7H7N3O3S
N -0.78 -0.33 -0.29
N -0.26 1.04 -4.92
S 0.03 1.88 -1.31
C -0.16 1.30 1.45
H -0.54 -1.50 1.62
O -1.51 -2.63 -1.44
C -0.42 0.62 -2.39
O -1.37 -1.75 -3.42
C -0.35 0.80 -3.79
C 1.11 0.74 2.09
H 2.00 1.19 1.64
H -1.03 0.95 2.01
H 1.48 -1.06 0.95
C -0.82 -0.46 -1.64
N -1.27 -1.72 -2.21
O 0.04 -1.44 2.38
C 1.22 -0.78 1.97
H 1.10 1.02 3.14
H 2.03 -1.13 2.62
H -0.15 2.39 1.50
C -0.35 0.86 0.04
SMILES: N#Cc1sc(CCCO)nc1[N+](=O)[O-]